Enthalpies of isomers, calculated (isolated molecules, 298.15 K, ±0.7 kcal/mol):

**C11H14O4S**

| isomer | ΔH relative to the lowest isomer listed (kcal/mol) |
| --- | --- |
| COC(=O)c1cccc(CCS(C)(=O)=O)c1 | 0.0 |
| CS(=O)(=O)OCC(=O)CCc1ccccc1 | 10.1 |
| C[S@@](=O)COC(=O)OCCc1ccccc1 | 17.4 |

**C10H7N5O2S2**

| isomer | ΔH relative to the lowest isomer listed (kcal/mol) |
| --- | --- |
| O=S(=O)(Nc1ncsn1)c1ccc2cncnc2c1 | 0.0 |
| O=S(=O)(Nc1cnsc1)c1ccc2nncnc2c1 | 34.1 |

**C9H11Cl**

| isomer | ΔH relative to the lowest isomer listed (kcal/mol) |
| --- | --- |
| CCc1ccc(C)c(Cl)c1 | 0.0 |
| Cc1ccccc1[C@@H](C)Cl | 1.4 |
| CC(C)c1ccc(Cl)cc1 | 2.3 |
| CC(C)c1ccccc1Cl | 2.8 |
| CCc1ccc(CCl)cc1 | 3.1 |

**C13H12N2O3**

| isomer | ΔH relative to the lowest isomer listed (kcal/mol) |
| --- | --- |
| CC(=O)Nc1ccc2ccc(OC(C)=O)cc2n1 | 0.0 |
| CC(=O)Nc1ccc2ccc(OC(C)=O)nc2c1 | 2.3 |
| Cc1cc(C(N)=O)[nH]c1OC(=O)c1ccccc1 | 8.8 |
| O=C(O[C@@H]1CCCO1)c1cc2ccccc2nn1 | 48.4 |
| Nc1ccc(N(Oc2ccccc2)C(=O)O)cc1 | 52.9 |
| CC(=O)CCC(=O)O/N=C/c1ccc(C#N)cc1 | 62.2 |
| C=CO[C@@H](/C=C/c1ccc([N+](=O)[O-])cc1)CC#N | 127.0 |
| C=C(CC#N)CO/C=C\c1ccc([N+](=O)[O-])cc1 | 127.1 |